**Bonds broken and formed (calculated, isolated molecules, 298.15 K, bond dissociation enthalpies in kJ/mol, ±2 kJ/mol)**

CSCC(=O)N(C)CN + water (O) → CSCC(=O)N(C)CO + ammonia (N); broken C-N in CSCC(=O)N(C)CN 345.3, O-H in water (O) 496.4; formed C-O in CSCC(=O)N(C)CO 390.1, N-H in ammonia (N) 448.6; ΔH 841.7 - 838.7 = 3.0 kJ/mol